# Tautomeric equilibria (computed, isolated molecules, 298.15 K, ±0.3 kcal/mol)

tautomer A,tautomer B,ΔH (A to B) (kcal/mol),ΔG (A to B) (kcal/mol),B at equilibrium (%)
CCC(=O)CC,CC=C(O)CC,11.6,11.4,<1